Bonds broken and formed (calculated, gas phase, 298.15 K, bond dissociation enthalpies in kcal/mol, machine-learned potential, ±0.6 kcal/mol)

CC(C)(C)c1cc(Br)cc(S)n1 + Br -> CC(C)(C)Br + Sc1cc(Br)ccn1; broken C-C in CC(C)(C)c1cc(Br)cc(S)n1 97.4, Br-H in Br 87.2; formed C-Br in CC(C)(C)Br 71.1, C-H in Sc1cc(Br)ccn1 108.0; ΔH 184.6 - 179.1 = 5.5 kcal/mol

CC(C)(C)c1cc(N)nc(-c2ccccc2)c1 + Cl -> CC(C)(C)c1cc(N)nc(-c2ccc(Cl)cc2)c1 + [H][H]; broken C-H in CC(C)(C)c1cc(N)nc(-c2ccccc2)c1 112.8, Cl-H in Cl 103.0; formed C-Cl in CC(C)(C)c1cc(N)nc(-c2ccc(Cl)cc2)c1 97.4, H-H in [H][H] 104.1; ΔH 215.8 - 201.5 = 14.3 kcal/mol